Computed positions (Å) and forces (kJ/mol/Å, ±0.9), distorted molecules. Atoms in the order of the SMILES, hydrogens last

C=C[C@H](S/C=C\CC(=O)O)C1CC1:

Energy above the relaxed shape: 589.4 kJ/mol

27
positions, forces
C -1.923 0.625 2.510 -162.0 -49.1 -490.7
C -0.651 0.285 2.686 -462.6 23.8 -185.8
C 0.046 -0.458 1.702 244.3 -10.6 83.7
S 1.599 0.451 1.476 111.5 124.8 -138.5
C 1.033 1.921 0.500 16.1 -284.7 402.0
C 1.011 2.036 -0.761 173.6 100.6 -568.5
C 1.842 1.166 -1.744 -1095.2 -437.1 455.2
C 0.623 0.558 -2.801 528.0 201.7 309.5
O -0.504 0.678 -2.830 -729.2 174.0 161.4
O 1.197 -0.107 -3.674 404.1 -460.2 -522.3
C -0.640 -0.852 0.498 300.9 99.3 -123.3
C 0.047 -2.067 -0.209 -1286.3 955.6 -1052.3
C -1.259 -2.098 0.449 -423.4 -316.9 39.3
H -2.531 1.278 3.055 -43.3 60.0 130.5
H -2.465 0.426 1.376 152.1 26.7 326.3
H -0.276 0.567 3.551 237.5 90.8 369.2
H 0.481 -1.298 2.222 11.4 -79.1 -1.9
H 0.465 2.546 1.084 -110.5 144.3 127.3
H 0.488 2.909 -1.230 47.0 -80.5 53.8
H 2.496 1.554 -2.258 640.4 403.6 -487.9
H 2.117 0.273 -1.211 56.0 -24.3 6.0
H 0.643 -0.649 -4.325 46.6 149.9 158.3
H -0.857 -0.045 -0.149 -62.4 45.8 -62.1
H 0.657 -2.545 0.125 1236.6 -880.9 652.5
H -0.089 -2.077 -1.462 74.7 9.1 361.2
H -2.187 -2.174 -0.193 110.4 -19.5 94.9
H -1.315 -2.636 1.427 -16.4 32.6 -97.7

COC[C@@H]1C=C[C@@H](C(F)(F)F)C=C1:

Energy above the relaxed shape: 100.3 kJ/mol

24
positions, forces
C 1.240 -1.956 3.293 -0.9 -2.3 4.3
O 1.323 -0.928 2.334 0.2 1.6 -3.7
C 0.055 -0.600 1.817 -3.1 -2.7 2.5
C 0.231 0.455 0.730 8.7 -3.2 -6.9
C -1.105 0.972 0.296 -40.3 15.0 -6.7
C -1.547 0.944 -0.960 -352.5 139.0 -76.6
C -0.740 0.394 -2.100 -31.0 10.1 -16.5
C -0.586 1.442 -3.189 -9.4 6.3 -1.2
F 0.070 0.948 -4.247 1.7 -1.2 -0.1
F -1.782 1.860 -3.630 7.2 -1.9 -2.8
F 0.081 2.519 -2.773 0.6 -1.7 0.2
C 0.602 -0.123 -1.674 2.5 1.2 14.4
C 1.031 -0.090 -0.413 -0.6 0.4 -3.3
H 0.830 -2.872 2.856 0.9 1.9 0.9
H 2.248 -2.148 3.651 -1.7 0.3 -0.9
H 0.609 -1.658 4.138 1.4 -0.5 -2.3
H -0.429 -1.491 1.394 0.3 1.4 0.2
H -0.590 -0.211 2.616 -0.1 -0.2 -0.6
H 0.795 1.273 1.193 -1.0 1.1 -0.5
H -1.744 1.384 1.068 2.3 -1.2 0.4
H -2.823 1.449 -1.269 414.7 -164.5 99.6
H -1.302 -0.409 -2.589 0.8 1.0 1.6
H 1.230 -0.543 -2.448 -1.0 0.0 -2.3
H 2.005 -0.493 -0.168 0.1 0.1 0.0

CC(C)[C@H]1N[C@@H]1c1ccc(C(F)(F)F)cc1:

Energy above the relaxed shape: 135.5 kJ/mol

30
positions, forces
C 1.542 -0.582 -3.846 0.7 0.7 2.4
C 1.813 -0.188 -2.398 -1.5 1.5 2.1
C 2.206 1.281 -2.290 0.1 0.4 2.2
C 0.607 -0.468 -1.541 -6.1 -0.6 -0.1
N 0.282 -1.837 -1.137 0.7 5.9 0.0
C 0.762 -0.879 -0.123 -35.0 -15.6 -19.0
C -0.204 -0.459 0.920 398.5 145.2 173.5
C 0.252 0.219 2.052 91.1 22.7 25.8
C -0.638 0.657 3.021 -3.6 2.1 2.0
C -2.000 0.416 2.862 -43.8 40.0 85.2
C -2.942 0.905 3.918 12.6 6.8 13.6
F -2.956 2.246 3.988 -2.9 1.1 -0.7
F -4.199 0.510 3.706 0.3 -1.0 -3.3
F -2.589 0.468 5.137 -2.9 -0.3 0.4
C -2.466 -0.263 1.744 -210.1 198.4 396.3
C -1.499 -0.591 0.949 -331.9 -571.4 -934.0
H 1.266 -1.632 -3.927 -0.4 -1.2 -0.3
H 0.724 0.013 -4.252 -1.4 0.7 -0.6
H 2.422 -0.409 -4.465 1.1 -0.1 -1.1
H 2.636 -0.801 -2.014 1.1 -1.0 0.2
H 1.402 1.917 -2.664 -0.2 -0.1 0.4
H 3.097 1.489 -2.881 0.7 0.1 -0.5
H 2.405 1.562 -1.256 0.0 -0.6 -2.0
H -0.276 0.120 -1.778 0.9 -2.2 -0.1
H 1.043 -2.456 -1.397 1.6 -1.3 0.5
H 1.784 -0.996 0.219 -5.6 2.6 6.9
H 1.312 0.401 2.176 4.5 6.6 10.9
H -0.280 1.177 3.897 0.1 -0.1 -0.1
H -3.522 -0.458 1.633 19.9 -13.4 -28.8
H -1.914 -1.251 -0.087 111.7 174.3 268.5

CS/C=C/[C@H](O)CC(=O)O:

Energy above the relaxed shape: 27.5 kJ/mol

20
positions, forces
C 3.997 0.882 1.155 89.2 -83.2 243.6
S 2.795 -0.314 1.797 -34.3 21.3 -60.7
C 1.536 -0.091 0.561 9.1 -125.6 99.5
C 0.409 -0.812 0.541 6.7 8.3 39.2
C -0.639 -0.653 -0.504 87.5 1.1 -147.9
O -0.148 0.304 -1.479 36.5 -62.4 135.1
C -1.943 -0.174 0.062 -31.4 -40.5 176.5
C -3.021 -0.082 -0.969 -61.7 24.6 132.7
O -2.891 -0.063 -2.154 40.8 -10.2 -117.3
O -4.230 0.030 -0.385 -69.8 4.3 -79.8
H 4.854 0.822 1.896 -82.7 4.0 -97.0
H 3.589 1.855 1.251 -30.8 88.5 -29.7
H 4.337 0.620 0.190 24.1 -11.0 -93.2
H 1.787 0.547 -0.240 11.9 74.5 -66.3
H 0.189 -1.526 1.332 6.2 10.2 -6.6
H -0.795 -1.622 -1.048 5.3 53.8 51.7
H -0.830 0.311 -2.125 -78.8 19.0 -105.0
H -2.282 -0.872 0.907 31.2 93.9 -114.3
H -1.795 0.829 0.529 -17.2 -62.8 -36.6
H -4.875 0.123 -1.128 58.6 -7.5 76.3

C=Cc1ccc(C(N)=O)o1:

Energy above the relaxed shape: 1020.5 kJ/mol

17
positions, forces
C 1.933 2.232 0.123 3052.1 -1580.0 -731.9
C 2.185 1.066 -0.717 -607.0 -56.7 516.0
C 1.035 -0.080 -0.491 304.8 -39.5 -137.0
C 1.097 -1.596 -0.879 -567.7 1185.5 507.0
C -0.128 -1.785 -0.424 -509.0 -1129.5 -75.1
C -0.933 -0.912 0.138 577.1 353.4 -86.0
C -2.116 -0.631 0.602 -1248.9 -494.2 475.8
N -2.628 0.542 1.173 1053.4 -235.9 -437.0
O -2.982 -1.736 0.728 361.4 451.4 -108.0
O -0.115 0.218 0.186 259.7 122.7 -182.7
H 2.844 2.749 -0.112 2.5 140.3 113.0
H 1.247 2.548 0.169 -2819.8 1269.2 291.1
H 3.084 0.574 -0.948 123.7 20.1 -43.5
H 1.783 -2.065 -1.268 635.0 -458.8 -376.9
H -0.663 -2.923 -0.472 144.8 291.0 -2.3
H -3.455 0.674 1.464 -715.1 60.2 240.4
H -1.891 1.214 1.190 -47.3 100.9 37.4

C=CCC(=O)CCC(=O)C(F)(F)F:

Energy above the relaxed shape: 45.4 kJ/mol

22
positions, forces
C -1.543 -2.674 -2.921 0.5 -0.6 -1.9
C -1.372 -2.209 -1.686 1.1 -0.8 -0.4
C -0.073 -1.677 -1.176 -0.1 0.3 -2.1
C -0.189 -0.307 -0.544 2.9 -0.6 -2.1
O -1.248 0.167 -0.203 -1.8 0.0 1.8
C 1.111 0.446 -0.345 -1.4 0.7 1.9
C 0.935 1.631 0.580 2.6 39.9 -28.1
C 0.604 1.182 1.977 -62.7 906.5 -319.3
O 0.676 0.140 2.340 68.5 -998.7 347.1
C 0.152 2.297 2.943 -5.8 45.6 -5.9
F 0.053 1.866 4.186 0.4 -4.6 2.0
F 1.032 3.307 2.913 3.0 8.6 6.1
F -1.031 2.780 2.563 -7.0 4.5 2.5
H -2.499 -3.053 -3.250 0.6 0.5 0.6
H -0.731 -2.687 -3.637 -0.5 0.0 1.0
H -2.201 -2.194 -0.992 -1.8 0.0 1.5
H 0.330 -2.325 -0.388 0.1 -0.4 -0.2
H 0.682 -1.652 -1.965 -0.2 -0.1 0.8
H 1.455 0.776 -1.328 -0.4 -1.3 2.1
H 1.865 -0.246 0.035 -0.1 -0.6 -1.0
H 1.845 2.233 0.634 -0.4 0.6 -3.2
H 0.138 2.288 0.232 2.6 0.1 -3.0

CN(C)CC(=O)C[C@H](O)CC#N:

Energy above the relaxed shape: 515.6 kJ/mol

26
positions, forces
C 2.278 -1.930 -1.707 -724.5 99.2 -382.8
N 1.313 -0.915 -0.989 405.9 96.5 121.3
C 2.218 0.551 -0.934 85.1 -596.7 153.3
C 1.261 -1.334 0.510 -853.7 5.3 -752.1
C 0.290 -0.486 1.248 -375.6 -112.2 -598.7
O 0.334 -0.211 2.368 103.9 116.3 474.0
C -1.093 -0.059 0.357 224.7 -62.8 371.4
C -1.802 1.087 1.263 177.0 -396.6 -508.8
O -2.248 0.460 2.332 -154.1 -50.0 337.8
C -2.841 1.484 0.329 -658.5 295.5 232.3
C -2.559 2.232 -0.856 -110.7 -329.9 622.1
N -2.238 2.633 -1.828 207.0 322.3 -681.3
H 1.663 -2.984 -1.823 167.7 257.9 19.9
H 2.458 -1.418 -2.752 -55.4 -134.0 171.4
H 3.161 -2.035 -1.315 458.1 -74.5 263.2
H 1.540 1.086 -0.420 -170.4 222.7 199.0
H 3.195 0.289 -0.329 -173.2 92.8 -160.7
H 2.205 0.848 -1.916 87.6 70.5 -209.5
H 0.867 -2.347 0.309 -36.3 24.0 94.1
H 2.019 -1.419 0.999 908.9 -65.0 491.2
H -1.686 -1.006 0.200 29.6 117.9 42.6
H -0.717 0.267 -0.549 42.9 71.0 -190.6
H -1.160 1.882 1.406 157.0 160.5 56.1
H -1.476 0.278 2.891 -34.5 -4.4 -25.1
H -3.553 2.261 1.027 145.3 -151.8 -170.0
H -3.672 0.748 0.088 146.1 25.2 30.0

C=C[C@H]1C(=O)NC(=O)[C@@H]1N:

Energy above the relaxed shape: 38.4 kJ/mol

18
positions, forces
C -2.488 0.082 -0.718 -90.9 -65.8 261.7
C -1.312 0.250 -1.259 86.8 16.3 -171.3
C 0.005 -0.133 -0.682 55.2 -18.6 -54.3
C 1.113 0.862 -1.116 -66.6 -222.9 474.7
O 1.293 1.405 -2.110 33.6 219.3 -475.3
N 1.951 0.990 -0.017 108.2 32.8 143.3
C 1.495 0.315 1.130 151.7 34.8 110.5
O 2.102 0.194 2.195 -83.5 29.3 -173.8
C 0.119 -0.229 0.833 -19.7 -18.8 -30.7
N -0.159 -1.542 1.387 -82.1 86.4 -158.7
H -3.420 0.351 -1.166 -15.8 15.5 -39.0
H -2.558 -0.318 0.327 -0.9 24.6 -103.2
H -1.265 0.645 -2.279 13.1 -8.2 26.6
H 0.368 -1.090 -1.116 -34.7 28.2 7.4
H 2.813 1.588 -0.022 -127.6 -97.2 -1.7
H -0.591 0.493 1.236 -4.9 1.4 27.8
H 0.417 -2.238 0.962 39.8 -34.8 -2.5
H -0.014 -1.506 2.352 38.3 -22.2 158.6